## Electron affinities of radicals, calculated (isolated molecules, 298.15 K, ±0.02 eV)

radical: anion, electron affinity (eV)
[NH]CC=CC[N+](=O)[O-]: [NH-]CC=CC[N+](=O)[O-], 1.319
CC(=O)[CH]NC(C)=O: CC(=O)[CH-]NC(C)=O, 1.809
[CH2]C(=O)NCC(C)=O: [CH2-]C(=O)NCC(C)=O, 1.823
[O]CCCC=NO: [O-]CCCC=NO, 2.104
[O]N=CCCCO: [O-]N=CCCCO, 2.108
[CH2]C(=O)CNC(C)=O: [CH2-]C(=O)CNC(C)=O, 2.347
CC(=O)C[N]C(C)=O: CC(=O)C[N-]C(C)=O, 3.037